## Geometry and vibrations (computed, gas phase, Å, at the energy minimum)

### NC(=O)[SiH2]Cc1ccc(C(F)(F)F)cc1, C9H10F3NOSi

Harmonic vibrations (cm^-1): 8, 24, 40, 58, 65, 102, 141, 185, 226, 257, 271, 320, 333, 397, 409, 411, 416, 443, 510, 534, 584, 602, 620, 644, 657, 670, 690, 718, 756, 768, 796, 836, 856, 867, 886, 955, 976, 996, 1038, 1086, 1091, 1104, 1147, 1173, 1186, 1206, 1209, 1243, 1325, 1335, 1350, 1359, 1450, 1452, 1558, 1621, 1626, 1666, 1689, 2229, 2260, 3050, 3108, 3177, 3188, 3208, 3210, 3574, 3727
Zero-point energy: 465 kJ/mol
Entropy at 298.15 K (vibrations below 60 cm^-1 counted as 60): 521.6 J/(mol K)
Rotational constants (GHz): 1.074, 0.250, 0.231

25
NC(=O)[SiH2]Cc1ccc(C(F)(F)F)cc1
N -1.4478 -3.2322 -0.1503
C -1.7087 -2.2385 -1.0353
O -1.3236 -2.2818 -2.1977
Si -2.7277 -0.7163 -0.4932
C -1.8090 0.7766 -1.1488
C -0.4602 0.8937 -0.4996
C -0.2933 1.6516 0.6610
C 0.9402 1.7294 1.2926
C 2.0274 1.0422 0.7650
C 3.3482 1.0809 1.4696
F 3.5355 2.2328 2.1240
F 4.3736 0.9308 0.6243
F 3.4539 0.0997 2.3811
C 1.8787 0.2810 -0.3888
C 0.6416 0.2070 -1.0153
H -0.8844 -4.0118 -0.4468
H -1.6890 -3.1417 0.8181
H -4.0713 -0.8436 -1.0881
H -2.8404 -0.6601 0.9818
H -2.4045 1.6734 -0.9719
H -1.7123 0.6442 -2.2275
H -1.1365 2.1930 1.0700
H 1.0586 2.3269 2.1849
H 2.7272 -0.2455 -0.8008
H 0.5237 -0.3917 -1.9085

### CC/C=C/C=N/c1ccc(C)cc1, C12H15N

Harmonic vibrations (cm^-1): 19, 43, 47, 61, 118, 148, 167, 214, 254, 288, 324, 337, 342, 402, 420, 491, 528, 537, 624, 652, 722, 742, 773, 833, 844, 856, 861, 914, 957, 980, 986, 1008, 1018, 1032, 1036, 1064, 1108, 1110, 1126, 1190, 1196, 1236, 1245, 1277, 1296, 1310, 1328, 1334, 1382, 1392, 1418, 1424, 1441, 1480, 1496, 1502, 1508, 1516, 1546, 1618, 1655, 1665, 1703, 3022, 3026, 3038, 3044, 3049, 3104, 3118, 3126, 3126, 3133, 3169, 3174, 3191, 3193, 3201
Zero-point energy: 627 kJ/mol
Entropy at 298.15 K (vibrations below 60 cm^-1 counted as 60): 483.5 J/(mol K)
Rotational constants (GHz): 3.518, 0.246, 0.235

28
CC/C=C/C=N/c1ccc(C)cc1
C 4.4963 0.6850 -2.7600
C 3.4295 1.7594 -2.8892
C 2.1751 1.5035 -2.1157
C 1.9249 0.4342 -1.3484
C 0.6751 0.2957 -0.6236
N 0.4424 -0.7239 0.1124
C -0.7695 -0.7573 0.8313
C -1.2891 0.3578 1.4913
C -2.4792 0.2583 2.2017
C -3.1812 -0.9434 2.2719
C -4.4547 -1.0498 3.0619
C -2.6464 -2.0541 1.6178
C -1.4493 -1.9716 0.9212
H 5.3765 0.9515 -3.3416
H 4.8041 0.5597 -1.7224
H 4.1334 -0.2764 -3.1213
H 3.1615 1.8936 -3.9410
H 3.8335 2.7244 -2.5706
H 1.4059 2.2670 -2.1896
H 2.6420 -0.3664 -1.2259
H -0.0593 1.0998 -0.7421
H -0.7473 1.2937 1.4705
H -2.8664 1.1303 2.7134
H -4.2492 -1.2919 4.1054
H -5.0982 -1.8314 2.6620
H -5.0065 -0.1113 3.0440
H -3.1720 -2.9994 1.6607
H -1.0322 -2.8370 0.4259

### CC/C=C\C=N/c1ccc(C)cc1, C12H15N

Harmonic vibrations (cm^-1): 21, 24, 38, 50, 65, 148, 183, 203, 247, 284, 317, 351, 412, 428, 435, 478, 559, 587, 649, 673, 718, 748, 786, 806, 834, 843, 852, 888, 952, 964, 979, 1008, 1017, 1035, 1038, 1059, 1065, 1098, 1125, 1182, 1190, 1219, 1244, 1271, 1297, 1306, 1334, 1340, 1397, 1415, 1418, 1438, 1457, 1496, 1497, 1502, 1507, 1515, 1543, 1617, 1649, 1660, 1690, 3036, 3038, 3041, 3099, 3102, 3120, 3124, 3124, 3138, 3141, 3169, 3171, 3188, 3190, 3198
Zero-point energy: 628 kJ/mol
Entropy at 298.15 K (vibrations below 60 cm^-1 counted as 60): 486.1 J/(mol K)
Rotational constants (GHz): 2.227, 0.305, 0.293

28
CC/C=C\C=N/c1ccc(C)cc1
C -2.7595 1.9518 3.7262
C -2.0777 0.6279 3.3848
C -1.9961 0.4246 1.9047
C -0.8949 0.2958 1.1466
C 0.4723 0.3678 1.6551
N 1.5555 0.1923 0.9939
C 1.4997 -0.2115 -0.3571
C 2.0628 0.6108 -1.3323
C 2.0618 0.2167 -2.6633
C 1.5343 -1.0142 -3.0557
C 1.5769 -1.4504 -4.4933
C 0.9994 -1.8390 -2.0684
C 0.9774 -1.4481 -0.7342
H -2.1753 2.7926 3.3551
H -2.8750 2.0639 4.8028
H -3.7491 2.0067 3.2728
H -2.6587 -0.1928 3.8125
H -1.0939 0.5856 3.8472
H -2.9545 0.3927 1.3955
H -1.0106 0.1523 0.0808
H 0.6026 0.6389 2.6982
H 2.4895 1.5589 -1.0366
H 2.4873 0.8750 -3.4101
H 0.7842 -2.1645 -4.7094
H 2.5280 -1.9296 -4.7293
H 1.4616 -0.6004 -5.1640
H 0.5886 -2.8019 -2.3444
H 0.5634 -2.1018 0.0219